Computed conformers (gas phase, atoms numbered as in the SMILES, hydrogens last, ±0.004 eV)

N[C@H](C=O)C(=O)OCC(F)(F)F:

conformer: shape | energy above the lowest (eV)
1: H13-N1-C2-C3 122°; N1-C2-C3-O4 -3°; N1-C2-C5-O6 5°; C2-C5-O7-C8 -179°; C5-O7-C8-C9 175°; hydrogen bond N1-H···O6 2.26 Å; hydrogen bond N1-H···O4 2.19 Å | 0.000
2: H13-N1-C2-C3 123°; N1-C2-C3-O4 -4°; N1-C2-C5-O6 6°; C2-C5-O7-C8 -180°; C5-O7-C8-C9 -178°; hydrogen bond N1-H···O6 2.27 Å; hydrogen bond N1-H···O4 2.20 Å | 0.000
3: H13-N1-C2-C3 115°; N1-C2-C3-O4 0°; N1-C2-C5-O6 10°; C2-C5-O7-C8 -176°; C5-O7-C8-C9 102°; hydrogen bond N1-H···O6 2.26 Å; hydrogen bond N1-H···O4 2.21 Å | 0.000
4: H13-N1-C2-C3 129°; N1-C2-C3-O4 -5°; N1-C2-C5-O6 4°; C2-C5-O7-C8 177°; C5-O7-C8-C9 -104°; hydrogen bond N1-H···O4 2.19 Å | 0.011
5: H13-N1-C2-C3 81°; N1-C2-C3-O4 -128°; N1-C2-C5-O6 23°; C2-C5-O7-C8 -173°; C5-O7-C8-C9 -175° | 0.031

18
N[C@H](C=O)C(=O)OCC(F)(F)F conformer 1, 0.000 eV
N -0.1081 -0.2910 3.0241
C -0.2295 -0.6835 1.6492
C 0.7699 -1.7678 1.2546
O 1.5940 -2.1883 2.0236
C -0.0846 0.4864 0.6952
O 0.2018 1.6077 1.0093
O -0.3260 0.1022 -0.5731
C -0.1959 1.1422 -1.5337
C -0.3761 0.5016 -2.8871
F 0.5459 -0.4324 -3.1175
F -0.2628 1.4365 -3.8328
F -1.5730 -0.0687 -3.0119
H 0.0762 0.7019 3.0806
H 0.6788 -0.7794 3.4348
H -1.2143 -1.1170 1.4272
H 0.6764 -2.1540 0.2292
H -0.9608 1.9017 -1.3902
H 0.7880 1.6019 -1.4813

18
N[C@H](C=O)C(=O)OCC(F)(F)F conformer 2, 0.000 eV
N 2.0018 -1.1640 1.9608
C 1.3667 -0.9324 0.6957
C 2.2923 -0.2584 -0.3128
O 3.4061 0.0930 -0.0248
C 0.1013 -0.1060 0.8206
O -0.2916 0.4153 1.8266
O -0.5421 -0.0334 -0.3606
C -1.7399 0.7310 -0.3247
C -2.3365 0.6665 -1.7078
F -1.5111 1.1638 -2.6277
F -3.4612 1.3848 -1.7309
F -2.6368 -0.5812 -2.0622
H 1.4680 -0.7221 2.6974
H 2.9236 -0.7441 1.9472
H 1.0550 -1.8666 0.2093
H 1.8827 -0.1304 -1.3253
H -1.5332 1.7684 -0.0720
H -2.4451 0.3157 0.3911

18
N[C@H](C=O)C(=O)OCC(F)(F)F conformer 3, 0.000 eV
N 0.9186 -2.6261 0.9915
C 0.7811 -1.1990 1.0573
C -0.3100 -0.7434 2.0256
O -0.9708 -1.5259 2.6562
C 0.5147 -0.5845 -0.3000
O 0.2601 -1.1950 -1.2980
O 0.6115 0.7645 -0.2242
C 0.3002 1.4844 -1.4077
C -1.0860 2.0717 -1.2745
F -1.1659 2.9189 -0.2473
F -1.3981 2.7406 -2.3853
F -2.0026 1.1231 -1.0846
H 0.6692 -2.9471 0.0651
H 0.2717 -3.0460 1.6486
H 1.6946 -0.7114 1.4242
H -0.4328 0.3446 2.1314
H 1.0158 2.2955 -1.5000
H 0.3287 0.8353 -2.2783

18
N[C@H](C=O)C(=O)OCC(F)(F)F conformer 4, 0.011 eV
N 0.1817 -0.4126 -2.8440
C 0.6888 -0.0369 -1.5564
C 2.0398 -0.6773 -1.2590
O 2.5442 -1.4828 -1.9966
C -0.2692 -0.3595 -0.4229
O -1.3143 -0.9298 -0.5455
O 0.2269 0.0969 0.7522
C -0.6020 -0.0726 1.8931
C -1.2270 1.2572 2.2471
F -2.0183 1.1087 3.3113
F -1.9608 1.7356 1.2436
F -0.3047 2.1726 2.5451
H -0.7678 -0.7487 -2.7567
H 0.7503 -1.1642 -3.2149
H 0.8638 1.0448 -1.4790
H 2.5322 -0.3455 -0.3339
H 0.0273 -0.3924 2.7179
H -1.3908 -0.7937 1.6987

C[S@](=O)[C@H]1O[C@H]1CC#N:

1: C1-S2-C4-O5 63°; O5-C6-C7-C8 163° | 0.000
2: C1-S2-C4-O5 59°; O5-C6-C7-C8 -84° | 0.016
3: C1-S2-C4-O5 -164°; O5-C6-C7-C8 154° | 0.049
4: C1-S2-C4-O5 -160°; O5-C6-C7-C8 -85° | 0.142
5: C1-S2-C4-O5 30°; O5-C6-C7-C8 8° | 0.163

16
C[S@](=O)[C@H]1O[C@H]1CC#N conformer 1, 0.000 eV
C 0.2370 1.5763 -2.1794
S 1.0217 0.3192 -1.1650
O 0.4557 -0.9765 -1.5997
C 0.1988 0.8634 0.3488
O -1.2145 0.7823 0.4182
C -0.4455 -0.0305 1.3114
C -0.5744 -1.5237 1.1354
C 0.5315 -2.2010 1.8105
N 1.4185 -2.6984 2.3600
H -0.8395 1.4337 -2.1214
H 0.5287 2.5648 -1.8289
H 0.5941 1.4173 -3.1932
H 0.6384 1.7931 0.7024
H -0.4713 0.3111 2.3408
H -0.5660 -1.7797 0.0786
H -1.5131 -1.8514 1.5814

16
C[S@](=O)[C@H]1O[C@H]1CC#N conformer 2, 0.016 eV
C 2.0984 -0.2411 -1.7020
S 1.4054 0.9660 -0.5688
O 1.7992 0.5411 0.7924
C -0.3009 0.4693 -0.8958
O -0.6877 -0.8659 -0.6334
C -1.2978 0.1782 0.1369
C -1.0146 0.1827 1.6177
C -1.9361 -0.7200 2.3084
N -2.6817 -1.4288 2.8352
H 1.7412 -0.0408 -2.7107
H 3.1774 -0.1242 -1.6550
H 1.7993 -1.2308 -1.3642
H -0.6318 0.8787 -1.8478
H -2.3337 0.3558 -0.1310
H -1.1525 1.1893 2.0141
H 0.0159 -0.1096 1.8040

16
C[S@](=O)[C@H]1O[C@H]1CC#N conformer 3, 0.049 eV
C 0.3322 -0.4943 -2.0308
S 1.4936 -0.0007 -0.7519
O 2.7543 -0.7258 -1.0058
C 0.6379 -0.9048 0.5484
O 0.9972 -0.5413 1.8751
C -0.3256 -0.2541 1.4389
C -0.6705 1.2140 1.3304
C -1.7353 1.4176 0.3488
N -2.5600 1.5252 -0.4539
H -0.6464 -0.0595 -1.8309
H 0.7302 -0.1093 -2.9660
H 0.2888 -1.5814 -2.0672
H 0.5870 -1.9732 0.3562
H -1.0932 -0.8796 1.8803
H 0.2090 1.7797 1.0289
H -0.9992 1.5874 2.2994

16
C[S@](=O)[C@H]1O[C@H]1CC#N conformer 4, 0.142 eV
C -1.3375 1.8855 -0.3825
S 0.0869 1.2465 -1.2760
O -0.1494 1.5195 -2.7065
C -0.3651 -0.4740 -1.0016
O 0.6871 -1.4122 -1.1519
C 0.1289 -1.2380 0.1469
C 1.0377 -0.6315 1.1884
C 1.8714 -1.6550 1.8198
N 2.5138 -2.4725 2.3237
H -2.2459 1.4759 -0.8206
H -1.3208 2.9648 -0.5079
H -1.2576 1.6293 0.6730
H -1.3016 -0.7349 -1.4885
H -0.4730 -2.0738 0.4854
H 0.4446 -0.1482 1.9662
H 1.6806 0.1188 0.7320

C[S@](=O)[C@@H]1O[C@H]1CC#N:

1: C1-S2-C4-O5 -72°; O5-C6-C7-C8 -81° | 0.000
2: C1-S2-C4-O5 -70°; O5-C6-C7-C8 165° | 0.016

16
C[S@](=O)[C@@H]1O[C@H]1CC#N conformer 1, 0.000 eV
C -0.1744 -0.3812 -2.8710
S -1.2876 0.1238 -1.5584
O -1.7117 1.5119 -1.8470
C 0.0113 0.2669 -0.3212
O 0.5571 -0.9610 0.1333
C -0.2528 -0.1976 1.0351
C 0.4695 0.4217 2.2014
C 0.6744 -0.5426 3.2832
N 0.8182 -1.3101 4.1348
H 0.3000 -1.3192 -2.5877
H 0.5594 0.4075 -3.0261
H -0.7773 -0.5142 -3.7653
H 0.7042 1.0819 -0.5174
H -1.2168 -0.6469 1.2450
H 1.4373 0.7989 1.8740
H -0.1108 1.2603 2.5872

16
C[S@](=O)[C@@H]1O[C@H]1CC#N conformer 2, 0.016 eV
C -2.4538 -0.4664 1.4380
S -0.6940 -0.3350 1.7654
O -0.4858 0.8890 2.5674
C -0.2755 0.1061 0.0703
O -0.4292 -0.9502 -0.8689
C 0.8932 -0.5024 -0.5542
C 1.6055 0.1777 -1.6954
C 2.7871 0.9032 -1.2302
N 3.7209 1.4645 -0.8455
H -2.6163 -1.2313 0.6810
H -2.8180 0.5058 1.1109
H -2.9291 -0.7496 2.3732
H -0.6244 1.0934 -0.2229
H 1.4759 -1.2060 0.0295
H 1.9172 -0.5680 -2.4265
H 0.9264 0.8691 -2.1919

C[S@](=O)[C@@H]1O[C@@H]1CC#N:

1: C1-S2-C4-O5 161°; O5-C6-C7-C8 -156° | 0.000
2: C1-S2-C4-O5 -73°; O5-C6-C7-C8 82° | 0.026
3: C1-S2-C4-O5 -68°; O5-C6-C7-C8 -170° | 0.047

16
C[S@](=O)[C@@H]1O[C@@H]1CC#N conformer 1, 0.000 eV
C -0.7997 1.6399 -1.2023
S 0.3266 0.3700 -1.7980
O -0.4422 -0.8878 -1.9114
C 1.2990 0.3392 -0.2706
O 2.0828 -0.8200 -0.0657
C 1.0495 -0.5312 0.8801
C -0.0920 -1.5175 0.9639
C -1.2763 -0.8471 1.4977
N -2.1841 -0.2591 1.9063
H -1.4840 1.8493 -2.0200
H -1.3444 1.2647 -0.3384
H -0.2349 2.5379 -0.9560
H 1.8137 1.2861 -0.1241
H 1.4232 -0.1824 1.8375
H 0.1838 -2.3365 1.6269
H -0.3208 -1.9053 -0.0259

16
C[S@](=O)[C@@H]1O[C@@H]1CC#N conformer 2, 0.026 eV
C 1.7224 0.7964 -1.9292
S 0.8372 1.2716 -0.4443
O 1.7880 1.9846 0.4369
C 0.7553 -0.4069 0.2031
O -0.1562 -1.2775 -0.4477
C -0.4341 -0.8879 0.9023
C -1.6506 -0.0255 1.1164
C -2.8670 -0.8379 1.1569
N -3.8158 -1.4961 1.1961
H 2.6717 0.3509 -1.6379
H 1.8923 1.7039 -2.5021
H 1.1095 0.0968 -2.4951
H 1.7377 -0.8044 0.4451
H -0.2965 -1.6876 1.6207
H -1.7382 0.7086 0.3177
H -1.5556 0.5111 2.0612

16
C[S@](=O)[C@@H]1O[C@@H]1CC#N conformer 3, 0.047 eV
C 0.2938 2.3664 -1.2039
S -0.7124 0.9106 -0.9061
O -2.0715 1.3737 -0.5581
C 0.0831 0.5283 0.6654
O 1.4377 0.1064 0.5832
C 0.4577 -0.8391 1.0225
C 0.2495 -2.0186 0.1066
C -0.9274 -2.7905 0.5033
N -1.8505 -3.3972 0.8424
H 1.3400 2.0706 -1.2521
H -0.0295 2.7853 -2.1531
H 0.1161 3.0770 -0.3989
H -0.1641 1.2547 1.4352
H 0.5157 -1.0750 2.0788
H 0.1373 -1.6865 -0.9238
H 1.1246 -2.6661 0.1586

CC(=O)CCC(=N)OCCO:

1: C1-C2-C4-C5 -176°; C2-C4-C5-C6 -178°; C4-C5-C6-N7 117°; C5-C6-O8-C9 -174°; C6-O8-C9-C10 -75°; hydrogen bond O11-H···N7 1.90 Å | 0.000
2: C1-C2-C4-C5 166°; C2-C4-C5-C6 -74°; C4-C5-C6-N7 91°; C5-C6-O8-C9 175°; C6-O8-C9-C10 -179° | 0.040
3: C1-C2-C4-C5 -61°; C2-C4-C5-C6 -53°; C4-C5-C6-N7 141°; C5-C6-O8-C9 176°; C6-O8-C9-C10 -163°; hydrogen bond O11-H···O3 2.08 Å | 0.047
4: C1-C2-C4-C5 164°; C2-C4-C5-C6 -67°; C4-C5-C6-N7 -70°; C5-C6-O8-C9 -169°; C6-O8-C9-C10 155°; hydrogen bond O11-H···O3 2.17 Å | 0.059
5: C1-C2-C4-C5 180°; C2-C4-C5-C6 -179°; C4-C5-C6-N7 -117°; C5-C6-O8-C9 -179°; C6-O8-C9-C10 -86° | 0.081

C[C@H](N)C(=O)NCN(C)C:

1: C1-C2-N3-H15 158°; C1-C2-C4-O5 -75°; C2-C4-N6-C7 -174°; C4-N6-C7-N8 96°; N6-C7-N8-C9 64° | 0.000
2: C1-C2-N3-H15 160°; C1-C2-C4-O5 -74°; C2-C4-N6-C7 -173°; C4-N6-C7-N8 105°; N6-C7-N8-C9 -70° | 0.035
3: C1-C2-N3-H15 160°; C1-C2-C4-O5 -77°; C2-C4-N6-C7 180°; C4-N6-C7-N8 -108°; N6-C7-N8-C9 -168° | 0.041
4: C1-C2-N3-H15 75°; C1-C2-C4-O5 -37°; C2-C4-N6-C7 -179°; C4-N6-C7-N8 108°; N6-C7-N8-C9 -70°; hydrogen bond N6-H···N3 2.13 Å | 0.058